Vibrations of CCOc1nsc2c1CCN2, C7H10N2OS, calculated (isolated molecules, harmonic)

Vibrational wavenumbers, cm⁻¹: 61, 89, 126, 164, 184, 242, 265, 293, 318, 338, 455, 531, 578, 595, 624, 680, 712, 776, 818, 871, 889, 903, 948, 981, 1040, 1078, 1082, 1146, 1186, 1188, 1213, 1245, 1263, 1303, 1322, 1336, 1393, 1428, 1438, 1483, 1494, 1501, 1508, 1521, 1523, 1538, 1604, 3024, 3044, 3051, 3056, 3098, 3111, 3122, 3132, 3138, 3586
Zero-point energy: 446 kJ/mol
Entropy at 298.15 K (vibrations below 60 cm^-1 counted as 60): 420.3 J/(mol K)
Rotational constants (GHz): 1.817, 0.648, 0.485